**Reaction enthalpies from bond strengths, calculated (isolated molecules, 298.15 K, bond dissociation enthalpies in kcal/mol, machine-learned potential, ±0.4 kcal/mol)**

C#CN1CC(CC)C1 + N → CN + C#CN1CC(C)C1: ΔH 11.2 kcal/mol
  broken: C-C in C#CN1CC(CC)C1 88.9, N-H in N 107.2
  formed: C-N in CN 84.2, C-H in C#CN1CC(C)C1 100.7

C[SiH2]CC(=O)O + [H][H] → C[SiH2]C + O=CO: ΔH -4.4 kcal/mol
  broken: C-C in C[SiH2]CC(=O)O 91.3, H-H in [H][H] 104.1
  formed: C-H in C[SiH2]C 101.4, C-H in O=CO 98.4